Conformers of C[C@@H]1[C@@H](N)[C@H](OC(F)(F)F)SCCC[C@H]1S(N)(=O)=O (computed, gas phase, atoms numbered as in the SMILES, hydrogens last, ±0.1 kcal/mol)

conformer: shape, ΔE (kcal/mol)
- 1: C2-C3-N4-H25 -53°; C3-C5-O6-C7 107°; C5-O6-C7-F8 62°; C14-C15-S16-N17 -67°; C15-S16-N17-H35 -109°, 0.00
- 2: C2-C3-N4-H25 69°; C3-C5-O6-C7 120°; C5-O6-C7-F8 60°; C14-C15-S16-N17 57°; C15-S16-N17-H35 -127°, 0.15
- 3: C2-C3-N4-H25 -171°; C3-C5-O6-C7 107°; C5-O6-C7-F8 -179°; C14-C15-S16-N17 57°; C15-S16-N17-H35 -128°, 0.17
- 4: C2-C3-N4-H25 -172°; C3-C5-O6-C7 109°; C5-O6-C7-F8 -178°; C14-C15-S16-N17 -179°; C15-S16-N17-H35 111°, 0.45
- 5: C2-C3-N4-H25 -180°; C3-C5-O6-C7 137°; C5-O6-C7-F8 58°; C14-C15-S16-N17 -65°; C15-S16-N17-H35 -108°, 1.15